Geometry, computed (isolated molecules, Å, at the energy minimum)

C=Cc1csc(CC)n1, C7H9NS:

18
C=Cc1csc(CC)n1
C -0.681 0.948 0.937
N -0.497 0.011 -0.060
H 1.418 -2.261 -0.726
S 1.314 1.791 -0.374
C 1.933 -1.631 -1.448
H 1.506 0.093 -2.683
C 0.508 0.322 -0.820
C 0.999 -0.529 -1.946
C -2.621 -0.222 1.907
C -1.762 0.801 1.904
H -2.546 -1.005 1.167
H 2.809 -1.204 -0.962
C 0.213 1.983 0.920
H 2.269 -2.253 -2.275
H 0.261 2.825 1.589
H 0.126 -0.969 -2.427
H -1.843 1.584 2.648
H -3.406 -0.283 2.647

Rotational constants (GHz): 2.284, 1.013, 0.743

N#CN1CCC(Cl)CC1, C6H9ClN2:

18
N#CN1CCC(Cl)CC1
H 0.008 2.149 1.206
H 0.670 -2.094 1.083
H -0.625 -0.123 1.811
C -0.505 1.188 -0.657
C 0.352 1.322 0.593
H -0.786 -0.181 -2.314
C 0.743 -1.163 0.527
H -0.427 2.088 -1.265
H -1.546 1.086 -0.338
Cl 2.037 1.774 0.126
H 1.072 0.120 2.231
N -0.135 -1.257 -0.650
C -1.363 -1.733 -0.391
H 1.762 -1.064 0.154
C -0.114 -0.037 -1.472
N -2.420 -2.172 -0.186
H 0.900 0.067 -1.856
C 0.376 0.030 1.398

Rotational constants (GHz): 3.186, 0.899, 0.841

C#CCC(=O)Nc1cccc(OC(C)=O)c1, C12H11NO3:

27
C#CCC(=O)Nc1cccc(OC(C)=O)c1
O 0.544 0.643 -2.762
H 1.575 -2.404 3.634
C 0.599 -2.589 3.187
H -1.442 2.344 -2.310
H -2.248 0.876 1.642
C -1.227 1.675 -1.491
H -0.990 -0.797 2.497
O 1.349 2.745 -2.547
N -0.372 -0.907 1.709
C -1.667 0.845 0.730
C 0.140 -0.108 -0.560
H 0.560 -3.652 2.951
C -0.187 0.766 -1.584
H 0.955 -0.802 -0.672
C 0.595 -1.852 1.846
H 2.553 0.486 -4.346
C -1.966 1.705 -0.315
H 2.635 2.232 -4.708
O 1.428 -2.134 1.009
H -2.132 -1.645 5.537
C 1.286 1.717 -3.158
C -1.355 -1.912 4.864
H 1.242 1.254 -5.228
C 1.983 1.407 -4.446
C -0.462 -2.235 4.122
C -0.615 -0.065 0.611
H -2.781 2.406 -0.212

Rotational constants (GHz): 1.204, 0.245, 0.212

CCC(C)(C)C(=O)OC, C7H14O2:

23
CCC(C)(C)C(=O)OC
H -1.995 -1.055 -0.724
H 0.759 1.627 2.089
C -1.816 0.001 -0.917
H 0.397 0.286 3.168
H 1.706 -2.276 -2.090
C -0.351 1.974 -0.476
O 0.542 -1.597 -0.509
C 0.640 -0.278 -0.760
C -0.683 0.202 1.299
H -0.913 -0.856 1.429
H -2.672 0.570 -0.555
C -0.550 0.487 -0.206
O 1.569 0.203 -1.358
H -1.180 2.533 -0.042
H 2.566 -2.056 -0.559
C 1.631 -2.378 -1.010
H -0.321 2.169 -1.546
H 1.405 -3.402 -0.736
H -1.742 0.151 -1.995
H -1.549 0.763 1.660
H 1.430 0.031 1.766
H 0.581 2.340 -0.052
C 0.546 0.560 2.124

Rotational constants (GHz): 2.064, 1.276, 1.155

NC1=CCC1, C4H7N:

12
NC1=CCC1
H 0.860 -1.134 1.815
C -0.156 0.549 -0.257
C -0.677 -0.778 0.230
H 1.283 -1.867 0.255
H -1.619 1.293 -1.428
C 1.102 0.346 0.175
H -0.281 2.276 -1.301
H -1.429 -0.721 1.016
H 2.006 0.936 0.151
N -0.856 1.589 -0.842
H -1.016 -1.463 -0.548
C 0.782 -1.027 0.734

Rotational constants (GHz): 12.104, 4.491, 3.428